Calculated bond dissociation enthalpy by substituent (isolated molecules, 298.15 K, ±0.5 kcal/mol):

substituent      molecule                product                          bond dissociation enthalpy (kcal/mol)
methoxycarbonyl  COC(=O)COC(=O)C(C)N     COC(=O)[CH]OC(=O)C(C)N + [H]     93.6
methyl           CCOC(=O)C(C)N           C[CH]OC(=O)C(C)N + [H]           97.8
hydroxymethyl    CC(N)C(=O)OCCO          CC(N)C(=O)O[CH]CO + [H]          99.3
trifluoromethyl  CC(N)C(=O)OCC(F)(F)F    CC(N)C(=O)O[CH]C(F)(F)F + [H]    99.9
amino            CC(N)C(=O)OCN           CC(N)C(=O)O[CH]N + [H]           96.9
chloro           CC(N)C(=O)OCCl          CC(N)C(=O)O[CH]Cl + [H]          98.7
cyclopropyl      CC(N)C(=O)OCC1CC1       CC(N)C(=O)O[CH]C1CC1 + [H]       96.5
benzyl           CC(N)C(=O)OCCc1ccccc1   CC(N)C(=O)O[CH]Cc1ccccc1 + [H]   98.2
phenyl           CC(N)C(=O)OCc1ccccc1    CC(N)C(=O)O[CH]c1ccccc1 + [H]    86.6
methylsulfonyl   CC(N)C(=O)OCS(C)(=O)=O  CC(N)C(=O)O[CH]S(C)(=O)=O + [H]  99.3
methoxy          COCOC(=O)C(C)N          CO[CH]OC(=O)C(C)N + [H]          98.4
bromo            CC(N)C(=O)OCBr          CC(N)C(=O)O[CH]Br + [H]          99.7
H                COC(=O)C(C)N            [CH2]OC(=O)C(C)N + [H]           99.4
mercapto         CC(N)C(=O)OCS           CC(N)C(=O)O[CH]S + [H]           97.9
hydroxy          CC(N)C(=O)OCO           CC(N)C(=O)O[CH]O + [H]           98.1
ethyl            CCCOC(=O)C(C)N          CC[CH]OC(=O)C(C)N + [H]          98.3
acetamido        CC(=O)NCOC(=O)C(C)N     CC(=O)N[CH]OC(=O)C(C)N + [H]     98.2
tert-butyl       CC(N)C(=O)OCC(C)(C)C    CC(N)C(=O)O[CH]C(C)(C)C + [H]    98.8
vinyl            C=CCOC(=O)C(C)N         C=C[CH]OC(=O)C(C)N + [H]         83.3
acetyl           CC(=O)COC(=O)C(C)N      CC(=O)[CH]OC(=O)C(C)N + [H]      90.3